**Tautomeric equilibria, computed (isolated molecules, 298.15 K, machine-learned potential, ±1.5 kJ/mol)**

tautomer A	tautomer B	ΔH (A to B) (kJ/mol)	ΔG (A to B) (kJ/mol)	B at equilibrium (%)
C=CCC(=O)COO	C=CCC(O)=COO	36.7	33.7	<1
C=CCC(=O)COO	CC=CC(O)=COO	12.6	9.9	2
C=CCC(=O)COO	C=CC=C(O)COO	25.0	26.0	<1
C=CCC(=O)COO	CC=CC(=O)COO	-18.9	-18.1	>99